Distorted molecules: calculated positions (Å), displacements from the relaxed shape (Å), forces (eV/Å, ±0.009) and work on the way back, half of force times distance (eV); atoms in the order of the SMILES, hydrogens last

**C#CCCC(=O)N(C)CCC**

atom	x (Å)	y (Å)	z (Å)	dx (Å)	dy (Å)	dz (Å)	Fx (eV/Å)	Fy (eV/Å)	Fz (eV/Å)	work (eV)
C1	-4.26	0.68	-2.04	0.02	-0.03	0.01	-1.12	-0.24	-0.68	0.01
C2	-3.21	1.21	-1.74	0.01	0.05	-0.04	-0.76	-0.63	0.18	0.02
C3	-1.93	1.73	-1.22	-0.01	0.07	0.05	0.30	-5.39	-3.08	0.27
C4	-0.90	0.51	-0.96	0.07	-0.01	-0.04	-3.96	2.92	3.15	0.22
C5	0.36	1.08	-0.53	-0.01	0.02	-0.08	2.59	1.12	1.28	0.05
O6	0.58	2.29	-0.38	0.02	0.03	-0.04	-0.74	-1.35	-0.41	0.02
N7	1.36	0.18	-0.26	0.00	0.02	-0.07	0.73	1.74	0.80	0.01
C8	2.63	0.84	0.24	-0.01	0.16	-0.02	0.07	-8.81	0.98	0.71
C9	1.20	-1.27	-0.09	0.02	0.01	0.03	1.33	0.63	-5.81	0.07
C10	1.25	-1.77	1.25	0.03	0.04	-0.05	-0.59	-3.99	3.27	0.17
C11	0.14	-1.30	2.15	0.02	-0.07	-0.04	0.85	3.17	0.03	0.10
H12	-5.25	0.27	-2.42	-0.02	-0.06	-0.07	2.11	0.83	0.81	0.07
H13	-1.45	2.23	-1.97	0.03	-0.05	0.08	0.94	1.94	-1.75	0.10
H14	-2.10	2.30	-0.43	-0.06	-0.01	-0.03	-0.32	2.41	3.63	0.06
H15	-0.79	-0.08	-1.78	0.04	0.04	0.01	0.00	-1.75	-2.46	0.05
H16	-1.42	-0.02	-0.13	-0.01	0.08	0.01	0.79	-0.18	-0.62	0.01
H17	2.68	0.80	1.31	0.02	-0.03	-0.03	-0.38	0.62	0.69	0.02
H18	3.45	-0.01	-0.01	0.03	0.01	0.01	-1.40	1.91	0.23	0.01
H19	2.92	1.68	-0.16	0.10	0.04	0.06	0.76	4.39	-2.23	-0.06
H20	2.07	-1.73	-0.85	0.10	0.02	-0.14	-2.24	0.72	2.23	0.26
H21	0.21	-1.51	-0.57	-0.02	0.03	0.02	0.99	-0.02	0.42	0.01
H22	2.14	-1.55	1.79	-0.06	0.05	0.05	0.87	0.01	-0.15	0.03
H23	1.12	-2.96	1.26	-0.01	-0.06	0.00	0.62	2.33	-0.42	0.07
H24	0.18	-1.62	3.15	-0.02	-0.01	-0.06	0.47	-0.90	1.18	0.04
H25	0.20	-0.17	2.27	0.01	-0.03	0.04	-0.18	-1.03	-0.36	-0.01
H26	-0.82	-1.51	1.81	0.04	-0.01	0.00	-1.77	-0.46	-0.91	0.03

Sum of the work: 2.36 eV. Energy above the relaxed shape: 2.42 eV

**CC(=O)OCC(=O)/C=C\c1ccc(C)cc1**

atom	x (Å)	y (Å)	z (Å)	dx (Å)	dy (Å)	dz (Å)	Fx (eV/Å)	Fy (eV/Å)	Fz (eV/Å)	work (eV)
C1	-3.19	-2.10	2.56	0.03	-0.02	-0.02	-1.28	0.99	1.51	0.04
C2	-2.09	-1.40	1.91	0.00	-0.02	0.02	1.82	1.66	-1.69	0.03
O3	-1.53	-1.74	0.88	0.00	0.00	-0.01	-0.60	0.26	1.33	0.01
O4	-1.76	-0.18	2.53	0.00	0.06	-0.02	-1.10	-2.15	0.14	0.07
C5	-0.59	0.42	2.08	0.01	0.01	0.02	-0.28	-1.17	-1.94	0.03
C6	0.66	-0.34	2.46	0.00	0.01	0.00	0.93	-1.52	1.18	0.01
O7	0.61	-1.36	3.15	0.01	-0.02	0.01	0.12	1.83	-1.28	0.02
C8	2.00	0.30	2.09	0.03	0.03	-0.02	-2.24	-1.48	2.44	0.08
C9	2.37	0.76	0.94	-0.02	0.02	0.02	0.98	0.63	-1.32	0.02
C10	1.69	0.71	-0.33	-0.02	0.03	0.04	-0.62	0.43	-2.41	0.04
C11	0.88	-0.38	-0.74	-0.02	0.01	0.00	1.13	2.06	-0.29	0.00
C12	0.28	-0.41	-1.99	0.01	-0.01	-0.01	-0.08	0.48	0.14	0.00
C13	0.40	0.63	-2.90	-0.03	-0.01	-0.01	1.46	0.87	0.91	0.03
C14	-0.27	0.63	-4.21	0.00	0.00	0.00	-1.14	-0.86	0.05	0.00
C15	1.26	1.70	-2.54	-0.01	0.00	-0.01	-0.08	-0.33	0.44	0.00
C16	1.90	1.76	-1.30	0.00	0.04	-0.01	-0.89	-1.87	0.62	0.04
H17	-3.51	-2.95	2.00	0.01	-0.02	0.01	-0.08	-0.53	-0.46	0.00
H18	-4.05	-1.41	2.73	0.00	-0.02	0.00	0.67	-0.49	-0.32	0.00
H19	-2.89	-2.39	3.56	-0.01	0.02	0.00	0.13	-0.18	0.03	0.00
H20	-0.58	1.36	2.54	0.00	-0.02	0.00	0.22	1.62	0.60	0.02
H21	-0.64	0.52	0.98	0.00	-0.03	0.00	0.24	0.17	0.67	0.00
H22	2.65	0.33	2.94	-0.01	0.04	-0.01	0.33	0.01	0.19	0.00
H23	3.35	1.19	0.93	-0.02	0.00	0.02	0.40	0.33	-0.22	0.01
H24	0.73	-1.18	-0.10	-0.03	0.05	-0.03	-0.23	-1.35	1.09	0.05
H25	-0.33	-1.25	-2.21	0.03	0.00	0.03	-0.49	-0.71	-0.34	0.01
H26	-1.32	0.94	-4.07	-0.01	-0.01	0.03	0.30	0.03	-0.26	0.01
H27	0.22	1.29	-4.89	0.01	-0.01	0.03	0.20	0.44	-0.58	0.01
H28	-0.31	-0.38	-4.65	-0.03	-0.01	-0.01	0.10	0.39	0.10	0.00
H29	1.45	2.52	-3.21	0.02	0.01	0.01	-0.15	0.06	-0.37	0.00
H30	2.56	2.57	-1.06	0.01	0.02	-0.03	0.22	0.36	0.06	0.00

Sum of the work: 0.52 eV. Energy above the relaxed shape: 0.54 eV